Proton affinities, computed (isolated molecules, 298.15 K, ±0.02 eV)

COC=C(C)CC(C)=O:

ion formed,atom,proton affinity (eV)
COC=C(C)CC(C)=[OH+],O,9.254

COC=C(C)O:

ion formed,atom,proton affinity (eV)
C[OH+]C=C(C)O,O,8.384
COC=C(C)[OH2+],O,8.098

COCC(C)=CCN:

ion formed,atom,proton affinity (eV)
COCC(C)=CC[NH3+],N,9.708

COCC=C(C)C=O:

ion formed,atom,proton affinity (eV)
COCC=C(C)C=[OH+],O,9.026
C[OH+]CC=C(C)C=O,O,8.995

COCC=C(C)CN:

ion formed,atom,proton affinity (eV)
COCC=C(C)C[NH3+],N,10.053
C[OH+]CC=C(C)CN,O,8.773

C#CC=C(C)O:

ion formed,atom,proton affinity (eV)
C#CC=C(C)[OH2+],O,7.693